Bonds broken and formed, calculated (gas phase, 298.15 K, bond dissociation enthalpies in kJ/mol, ±1.9 kJ/mol):

C#CCC(Br)CC + hydrogen sulfide, S → C#CCC(S)Br + ethane, CC; broken C-C in C#CCC(Br)CC 377.6, S-H in hydrogen sulfide, S 380.5; formed C-S in C#CCC(S)Br 303.1, C-H in ethane, CC 422.8; ΔH 758.1 - 725.9 = 32.2 kJ/mol